Computed conformers (isolated molecules, atoms numbered as in the SMILES, hydrogens last, ±0.4 kJ/mol):

C[C@]12CCC[C@H]1C[C@H]1[C@H](C2)N[C@@H](Cl)O[C@@H]1C(F)F:

conformer: shape; energy above the lowest (kJ/mol)
- 1: O14-C15-C16-F17 -81°; 0.00
- 2: O14-C15-C16-F17 -178°; 3.50
- 3: O14-C15-C16-F17 174°; 9.59
- 4: O14-C15-C16-F17 57°; 15.15
- 5: O14-C15-C16-F17 64°; 25.17

C[C@]12CCC[C@H]1CC[C@@H](CO[C@@]13CCN[C@H]1C[C@H]3Cl)N2:

conformer: shape | energy above the lowest (kJ/mol)
- 1: C8-C9-C10-O11 179°; C9-C10-O11-C12 153°; C10-O11-C12-C13 65°; C1 on C2 axial; C3 on C2 equatorial; C5 on C6 axial; C10 on C9 equatorial | 0.00
- 2: C8-C9-C10-O11 178°; C9-C10-O11-C12 158°; C10-O11-C12-C13 65°; C1 on C2 axial; C3 on C2 equatorial; C5 on C6 axial; C10 on C9 equatorial | 0.08
- 3: C8-C9-C10-O11 -179°; C9-C10-O11-C12 -141°; C10-O11-C12-C13 75°; C1 on C2 axial; C3 on C2 equatorial; C5 on C6 axial; C10 on C9 equatorial | 0.29
- 4: C8-C9-C10-O11 -67°; C9-C10-O11-C12 168°; C10-O11-C12-C13 67°; C1 on C2 axial; C3 on C2 equatorial; C5 on C6 axial; C10 on C9 equatorial | 7.60